Tautomers, calculated (gas phase, 298.15 K, ±0.3 kcal/mol)

tautomer A: tautomer B, ΔH (A to B) (kcal/mol), ΔG (A to B) (kcal/mol)
N#CC=CCC=O: N#CC=CC=CO, 1.8, 2.2
Fc1cncc(S)c1: FC1=CC(=S)CN=C1, 23.3, 23.1
COc1csc(O)n1: COc1csc(=O)[nH]1, -7.0, -7.4
Oc1cncnc1: O=C1C=NC=NC1, 20.8, 20.0